## Bond lengths and angles (computed, isolated molecules, atoms numbered as in the SMILES, hydrogens last)

### C#C[C@H]1[C@H](N(C)CC)[C@]1(Br)CCN

bond,length (Å)
C1#C2,1.206
C2-C3,1.434
C3-C4,1.512
C4-N5,1.429
N5-C6,1.457
N5-C7,1.462
C7-C8,1.517
C4-C9,1.498
C9-Br10,1.920
C9-C11,1.506
C11-C12,1.530
C12-N13,1.456
C9-C3,1.523

angle,value (degrees)
C1-C2-C3,178.9
C2-C3-C4,121.6
C2-C3-C9,122.7
C4-C3-C9,59.2
C3-C4-N5,117.4
C3-C4-C9,60.8
N5-C4-C9,119.1
C4-N5-C6,109.8
C4-N5-C7,110.0
C6-N5-C7,112.1
N5-C7-C8,112.6
C4-C9-Br10,115.2
C4-C9-C11,122.1
C4-C9-C3,60.1

### C#C[C@H]1[C@@H](N(C)CC)[C@@]1(Br)CCN

bond,length (Å)
C1#C2,1.206
C2-C3,1.437
C3-C4,1.525
C4-N5,1.423
N5-C6,1.454
N5-C7,1.463
C7-C8,1.526
C4-C9,1.497
C9-Br10,1.927
C9-C11,1.502
C11-C12,1.520
C12-N13,1.461
C9-C3,1.517

angle,value (degrees)
C1-C2-C3,178.9
C2-C3-C4,120.5
C2-C3-C9,119.4
C4-C3-C9,59.0
C3-C4-N5,118.5
C3-C4-C9,60.2
N5-C4-C9,118.8
C4-N5-C6,111.2
C4-N5-C7,112.7
C6-N5-C7,113.3
N5-C7-C8,116.2
C4-C9-Br10,115.0
C4-C9-C11,122.4
C4-C9-C3,60.8

### C#C[C@H]1[C@H]2CO[C@H]2CN[C@H]1N

bond,length (Å)
C1#C2,1.206
C2-C3,1.460
C3-C4,1.526
C4-C5,1.534
C5-O6,1.451
O6-C7,1.446
C7-C8,1.515
C8-N9,1.455
N9-C10,1.460
C10-N11,1.452
C10-C3,1.560
C7-C4,1.540

angle,value (degrees)
C1-C2-C3,179.2
C2-C3-C4,111.8
C2-C3-C10,112.0
C4-C3-C10,114.0
C3-C4-C5,119.7
C3-C4-C7,113.4
C5-C4-C7,85.2
C4-C5-O6,91.4
C5-O6-C7,91.8
O6-C7-C8,110.7
O6-C7-C4,91.4
C8-C7-C4,113.4
C7-C8-N9,111.3
C8-N9-C10,114.4

### C#C[C@H]1[C@H]2CO[C@@H]2CN[C@H]1N

bond,length (Å)
C1#C2,1.206
C2-C3,1.461
C3-C4,1.516
C4-C5,1.531
C5-O6,1.463
O6-C7,1.451
C7-C8,1.506
C8-N9,1.477
N9-C10,1.473
C10-N11,1.439
C10-C3,1.566
C7-C4,1.509

angle,value (degrees)
C1-C2-C3,177.8
C2-C3-C4,113.3
C2-C3-C10,111.6
C4-C3-C10,102.3
C3-C4-C5,135.3
C3-C4-C7,112.4
C5-C4-C7,83.3
C4-C5-O6,88.5
C5-O6-C7,87.8
O6-C7-C8,127.4
O6-C7-C4,89.8
C8-C7-C4,110.9
C7-C8-N9,104.5
C8-N9-C10,116.8

### C#C[C@H]1[C@@H]2CO[C@H]2CN[C@H]1N

bond,length (Å)
C1#C2,1.206
C2-C3,1.460
C3-C4,1.511
C4-C5,1.530
C5-O6,1.464
O6-C7,1.447
C7-C8,1.504
C8-N9,1.478
N9-C10,1.463
C10-N11,1.451
C10-C3,1.573
C7-C4,1.509

angle,value (degrees)
C1-C2-C3,178.5
C2-C3-C4,115.4
C2-C3-C10,111.5
C4-C3-C10,103.6
C3-C4-C5,134.2
C3-C4-C7,110.7
C5-C4-C7,83.3
C4-C5-O6,88.5
C5-O6-C7,87.8
O6-C7-C8,127.3
O6-C7-C4,90.0
C8-C7-C4,110.9
C7-C8-N9,104.5
C8-N9-C10,118.0

### C#C[C@H]1[C@@H]2CO[C@H]2CN[C@@H]1N

bond,length (Å)
C1#C2,1.206
C2-C3,1.460
C3-C4,1.511
C4-C5,1.531
C5-O6,1.463
O6-C7,1.448
C7-C8,1.506
C8-N9,1.472
N9-C10,1.460
C10-N11,1.447
C10-C3,1.565
C7-C4,1.508

angle,value (degrees)
C1-C2-C3,177.9
C2-C3-C4,114.8
C2-C3-C10,110.7
C4-C3-C10,102.4
C3-C4-C5,134.8
C3-C4-C7,111.3
C5-C4-C7,83.3
C4-C5-O6,88.5
C5-O6-C7,87.8
O6-C7-C8,127.4
O6-C7-C4,89.9
C8-C7-C4,111.1
C7-C8-N9,104.5
C8-N9-C10,117.2